Computed isomers of C12H19P (gas phase, 298.15 K, ±0.02 eV):

{"isomer": "CC(C)c1cccc(CP(C)C)c1", "enthalpy_above_the_lowest_of_these_ev": 0.000}
{"isomer": "C[P@@](CC(C)(C)C)c1ccccc1", "enthalpy_above_the_lowest_of_these_ev": 0.156}
{"isomer": "CP(C)CCCCc1ccccc1", "enthalpy_above_the_lowest_of_these_ev": 0.214}